Geometry and vibrations (computed, isolated molecules, Å, at the energy minimum)

NC(=O)COc1cccc(Br)c1, C8H8BrNO2

Vibrational wavenumbers, cm⁻¹: 30, 52, 75, 155, 171, 201, 280, 298, 304, 324, 399, 447, 500, 526, 564, 578, 610, 673, 678, 696, 784, 851, 877, 882, 895, 987, 1010, 1040, 1090, 1092, 1104, 1122, 1192, 1245, 1275, 1320, 1338, 1374, 1401, 1469, 1491, 1511, 1615, 1627, 1641, 1777, 3078, 3136, 3195, 3215, 3216, 3223, 3606, 3746
Zero-point energy: 4.091 eV
Entropy at 298.15 K (vibrations below 60 cm^-1 counted as 60): 448.3 J/(mol K)
Rotational constants (GHz): 2.026, 0.265, 0.250

20
NC(=O)COc1cccc(Br)c1 C8H8BrNO2
C 1.6601 1.3783 -0.6030
H -0.4790 1.4618 -0.6588
H -2.0240 1.1610 0.8201
C 1.3716 -0.7489 1.1579
O -3.2783 0.6020 -1.3420
H 3.7829 1.0763 -0.3918
H 1.2467 -1.5705 1.8469
C 2.6254 -0.3117 0.7724
C -2.1193 0.0865 0.6737
H 1.7669 2.2041 -1.2916
C 0.2462 -0.1023 0.6467
H -1.3929 -1.8717 -0.8026
C 2.7940 0.7528 -0.1066
C 0.3808 0.9614 -0.2398
C -2.5325 -0.1673 -0.7694
N -2.0514 -1.3086 -1.3069
H -2.2780 -1.5254 -2.2596
O -0.9513 -0.6071 1.0722
H -2.9156 -0.2827 1.3166
Br 4.1477 -1.1878 1.4656

NC(=O)COc1cccc(Cc2ccccc2)c1, C15H15NO2

Vibrational wavenumbers, cm⁻¹: 15, 28, 38, 54, 68, 76, 174, 184, 210, 272, 292, 311, 362, 388, 404, 411, 451, 471, 496, 527, 543, 549, 562, 611, 628, 641, 669, 706, 717, 732, 780, 794, 830, 858, 874, 880, 899, 921, 938, 966, 987, 988, 1005, 1014, 1019, 1048, 1048, 1092, 1094, 1107, 1112, 1168, 1175, 1181, 1199, 1202, 1228, 1267, 1294, 1311, 1332, 1348, 1358, 1363, 1377, 1402, 1474, 1486, 1489, 1493, 1530, 1532, 1619, 1631, 1644, 1649, 1656, 1770, 3046, 3070, 3097, 3131, 3168, 3172, 3180, 3185, 3194, 3196, 3202, 3207, 3209, 3593, 3727
Zero-point energy: 7.340 eV
Entropy at 298.15 K (vibrations below 60 cm^-1 counted as 60): 529.1 J/(mol K)
Rotational constants (GHz): 0.537, 0.379, 0.258

33
NC(=O)COc1cccc(Cc2ccccc2)c1 C15H15NO2
C -0.4467 1.3382 -1.9236
H -2.1037 2.0098 -3.0994
C 1.3328 -0.9627 2.7584
H 0.0161 2.3893 1.9049
C 0.1999 0.2572 -1.3441
H 2.1703 -0.4624 3.2235
N 0.0682 2.6895 0.9481
H -0.1905 -3.0938 -0.9390
H 1.4906 3.8748 -1.3463
H -1.9400 -2.2041 -2.2623
O -0.0199 2.6350 -1.7961
H -1.6537 -2.7147 1.0537
C -1.6232 1.1523 -2.6510
H 2.0098 2.2072 -1.6331
H 1.1035 0.3884 -0.7665
H 0.1633 -1.0508 4.5576
O 2.3101 2.3313 0.8874
C -1.5138 -1.2138 -2.1746
H -0.7733 2.7224 0.4020
C 1.2384 2.8295 -1.1799
C -0.3434 -1.0264 -1.4532
H 2.2716 -1.0220 0.8346
C -2.1441 -0.1237 -2.7773
C 1.3872 -1.2781 1.4041
C 0.3150 -1.9087 0.7750
C -0.8118 -2.2301 1.5325
C -0.8662 -1.9281 2.8877
C 0.3274 -2.1615 -0.7134
C 1.2606 2.5730 0.3223
H -3.0537 -0.2730 -3.3420
H -1.7440 -2.1892 3.4623
C 0.2055 -1.2879 3.5039
H 1.3580 -2.2669 -1.0564

NC(=O)COc1cccc(N)c1, C8H10N2O2

Vibrational wavenumbers, cm⁻¹: 42, 56, 69, 194, 223, 235, 292, 299, 343, 372, 417, 459, 500, 528, 533, 556, 588, 610, 644, 674, 700, 748, 782, 850, 868, 878, 961, 979, 1012, 1047, 1090, 1093, 1107, 1137, 1178, 1216, 1289, 1318, 1346, 1358, 1377, 1401, 1488, 1507, 1538, 1616, 1651, 1655, 1671, 1775, 3074, 3131, 3181, 3193, 3198, 3218, 3572, 3600, 3676, 3737
Zero-point energy: 4.826 eV
Entropy at 298.15 K (vibrations below 60 cm^-1 counted as 60): 435.6 J/(mol K)
Rotational constants (GHz): 1.603, 0.628, 0.505

22
NC(=O)COc1cccc(N)c1 C8H10N2O2
H -0.1894 2.3302 -2.8950
C 0.0520 1.8174 -1.9739
H -1.3142 -0.3316 0.2586
C -0.5763 0.3235 -0.1829
N -2.1312 0.7695 -1.9744
C 1.3047 1.9687 -1.3908
H 0.5348 -3.5954 0.4047
H 2.0351 2.6115 -1.8616
C -0.8944 0.9924 -1.3707
O -1.2840 -2.7603 1.9355
H 1.5101 -2.1711 0.6013
N 0.7271 -2.7331 0.8801
H -2.8608 0.4814 -1.3444
H 2.5992 1.4305 0.2537
C -0.2385 -2.2036 1.6622
C 0.6797 0.4949 0.3849
C 1.6335 1.3149 -0.2142
O 1.0778 -0.1237 1.5422
C 0.0946 -0.8429 2.2578
H -0.8318 -0.2789 2.3557
H -2.4371 1.5121 -2.5798
H 0.5090 -1.0064 3.2507

NC(=O)c1cccc(OCBr)c1, C8H8BrNO2

Vibrational wavenumbers, cm⁻¹: 40, 55, 65, 147, 162, 201, 289, 316, 369, 413, 418, 475, 481, 527, 567, 583, 616, 634, 696, 723, 766, 822, 882, 898, 934, 971, 1002, 1016, 1087, 1106, 1123, 1154, 1177, 1241, 1278, 1320, 1331, 1359, 1389, 1468, 1507, 1531, 1629, 1644, 1655, 1761, 3097, 3197, 3202, 3212, 3221, 3222, 3591, 3720
Zero-point energy: 4.109 eV
Entropy at 298.15 K (vibrations below 60 cm^-1 counted as 60): 446.6 J/(mol K)
Rotational constants (GHz): 1.051, 0.399, 0.303

20
NC(=O)c1cccc(OCBr)c1 C8H8BrNO2
H 1.3943 -1.1658 2.5402
C -1.1943 -0.5373 -0.2495
N 2.4050 1.6719 -0.0032
C 0.0434 0.0872 -0.3028
C -0.5942 -1.6060 1.8135
C 0.9659 -0.1430 0.7210
H -2.4988 -1.8402 0.8246
C -1.5236 -1.3758 0.8109
H 0.3019 0.7378 -1.1233
H 3.2588 2.1891 0.1113
C -1.8764 0.3259 -2.3402
H -0.8483 -2.2624 2.6329
C 0.6558 -0.9975 1.7709
Br -1.8901 2.2767 -2.0502
H -0.8940 0.1005 -2.7455
H -2.6670 0.1474 -3.0557
H 1.5788 2.1946 -0.2287
O -2.1715 -0.3909 -1.2061
C 2.3056 0.5252 0.7340
O 3.2485 0.0628 1.3459

NC(=O)c1cccc(OCF)c1, C8H8FNO2

Vibrational wavenumbers, cm⁻¹: 48, 66, 97, 142, 180, 213, 300, 360, 376, 393, 421, 487, 515, 550, 586, 625, 634, 696, 721, 764, 816, 908, 913, 919, 993, 1016, 1048, 1095, 1110, 1124, 1154, 1182, 1188, 1271, 1306, 1325, 1357, 1379, 1450, 1484, 1527, 1538, 1626, 1643, 1654, 1759, 3069, 3160, 3190, 3203, 3215, 3228, 3600, 3733
Zero-point energy: 4.176 eV
Entropy at 298.15 K (vibrations below 60 cm^-1 counted as 60): 428.8 J/(mol K)
Rotational constants (GHz): 1.418, 0.654, 0.464

20
NC(=O)c1cccc(OCF)c1 C8H8FNO2
H 0.5875 -2.9654 -0.6821
C -1.0353 1.4151 0.6008
H -1.5760 2.3409 0.4666
H -0.3885 3.2122 -2.7851
C 1.3115 -2.9627 0.1327
H 0.8277 -0.8067 -1.1419
F 2.4868 -2.4461 -0.3603
H 1.5166 -3.9602 0.5066
C -0.4037 -0.4319 2.0140
N -0.5435 2.7827 -1.8904
C -1.0530 0.7787 1.8392
H -1.5870 1.2227 2.6668
H -0.4258 3.3532 -1.0750
H -0.4118 -0.9447 2.9646
O -0.0762 0.7757 -2.8194
C 0.2982 -0.3933 -0.2974
C -0.3572 0.8276 -0.4619
O 0.8655 -2.2217 1.2082
C -0.2997 1.4410 -1.8264
C 0.2638 -1.0170 0.9403

NC(=O)c1cccc(OCS)c1, C8H9NO2S

Vibrational wavenumbers, cm⁻¹: 44, 59, 71, 154, 170, 223, 237, 305, 346, 357, 377, 422, 475, 506, 520, 572, 596, 624, 698, 709, 732, 762, 801, 817, 906, 915, 917, 992, 1014, 1054, 1085, 1094, 1110, 1144, 1182, 1260, 1287, 1314, 1348, 1371, 1384, 1476, 1495, 1525, 1625, 1640, 1651, 1753, 2710, 3080, 3156, 3189, 3202, 3214, 3221, 3603, 3737
Zero-point energy: 4.354 eV
Entropy at 298.15 K (vibrations below 60 cm^-1 counted as 60): 445.9 J/(mol K)
Rotational constants (GHz): 1.217, 0.539, 0.399

21
NC(=O)c1cccc(OCS)c1 C8H9NO2S
N -1.1585 0.2965 -3.2723
C -0.3743 -0.2810 -2.3189
H -1.1442 3.1762 0.7449
C 0.0864 0.0883 1.3790
C -0.8465 1.6499 -0.7361
H 0.5601 -2.4886 1.6467
H 0.4017 -1.4290 -0.1442
H -0.3234 1.7778 2.6207
C -0.4081 0.3506 -0.9621
H 2.5473 -1.5746 0.3615
S 2.8475 -1.7251 1.6558
H -1.1655 2.2802 -1.5538
C 1.1541 -1.8323 2.2799
O 0.3321 -1.2433 -2.5584
C 0.0628 -0.4324 0.0930
C -0.3587 1.3912 1.6127
C -0.8188 2.1626 0.5598
H 1.2383 -2.2720 3.2683
H -1.9216 0.8896 -3.0085
O 0.5126 -0.5924 2.4789
H -1.2232 -0.1922 -4.1471